Acidities, computed (isolated molecules, 298.15 K, from a machine-learned potential, ±2 kJ/mol):

O=[N+]([O-])c1c[nH]c2cc(S)ccc12:

ion formed,atom,deprotonation enthalpy (kJ/mol)
O=[N+]([O-])c1c[n-]c2cc(S)ccc12,N,1355
O=[N+]([O-])c1c[nH]c2cc([S-])ccc12,S,1388

CC(=O)CNS(=O)(=O)CC(C)C:

ion formed,atom,deprotonation enthalpy (kJ/mol)
CC(=O)C[N-]S(=O)(=O)CC(C)C,N,1419
CC(=O)[CH-]NS(=O)(=O)CC(C)C,C,1433
[CH2-]C(=O)CNS(=O)(=O)CC(C)C,C,1446
CC(=O)CNS(=O)(=O)[CH-]C(C)C,C,1527

O=C(O)CC=Cc1cccc([N+](=O)[O-])c1:

ion formed,atom,deprotonation enthalpy (kJ/mol)
O=C([O-])CC=Cc1cccc([N+](=O)[O-])c1,O,1391
O=C(O)[CH-]C=Cc1cccc([N+](=O)[O-])c1,C,1401

COc1ccc(CC(O)(C#N)SC)cc1:

ion formed,atom,deprotonation enthalpy (kJ/mol)
COc1ccc(CC([O-])(C#N)SC)cc1,O,1417

CC(O)=CCl:

ion formed,atom,deprotonation enthalpy (kJ/mol)
CC([O-])=CCl,O,1470

CSc1cccc(C(=O)NCS(C)(=O)=O)c1:

ion formed,atom,deprotonation enthalpy (kJ/mol)
CSc1cccc(C(=O)[N-]CS(C)(=O)=O)c1,N,1402
[CH2-]S(=O)(=O)CNC(=O)c1cccc(SC)c1,C,1488
CSc1cccc(C(=O)N[CH-]S(C)(=O)=O)c1,C,1496

C=COC(C=C)B(O)O:

ion formed,atom,deprotonation enthalpy (kJ/mol)
C=COC(C=C)B([O-])O,O,1488

C[Si](C)(C)C(C(=O)O)C(=O)O:

ion formed,atom,deprotonation enthalpy (kJ/mol)
C[Si](C)(C)C(C(=O)[O-])C(=O)O,O,1341
C[Si](C)(C)[C-](C(=O)O)C(=O)O,C,1384

O=Cc1cccc(C=CCO)c1:

ion formed,atom,deprotonation enthalpy (kJ/mol)
O=Cc1cccc(C=CC[O-])c1,O,1520